# Calculated reaction enthalpies from bond strengths (gas phase, 298.15 K, bond dissociation enthalpies in kJ/mol, machine-learned potential, ±3 kJ/mol)

CC(=O)Oc1ncsn1 + hydrogen chloride (Cl) → Clc1ncsn1 + acetic acid (CC(=O)O): ΔH 0.5 kJ/mol
  broken: C-O in CC(=O)Oc1ncsn1 426.7, Cl-H in hydrogen chloride (Cl) 431.1
  formed: C-Cl in Clc1ncsn1 400.0, O-H in acetic acid (CC(=O)O) 457.3

COc1ccc(-c2ccc(C#N)cc2)cc1 + methane (C) → Cc1ccc(C#N)cc1 + anisole (COc1ccccc1): ΔH 28.5 kJ/mol
  broken: C-C in COc1ccc(-c2ccc(C#N)cc2)cc1 501.8, C-H in methane (C) 438.0
  formed: C-C in Cc1ccc(C#N)cc1 435.8, C-H in anisole (COc1ccccc1) 475.5

CC(CC(=O)O)Cc1ccccc1 + chloromethane (CCl) → propionic acid (CCC(=O)O) + CC(Cl)Cc1ccccc1: ΔH -13.3 kJ/mol
  broken: C-C in CC(CC(=O)O)Cc1ccccc1 359.3, C-Cl in chloromethane (CCl) 349.7
  formed: C-C in propionic acid (CCC(=O)O) 362.8, C-Cl in CC(Cl)Cc1ccccc1 359.5